# Conformers of CS(=O)(=O)[C@@H](O)S[C@@H]1CCCC[C@@H](C(=O)N[C@H]2CNCCOC2)C1, computed (gas phase, atoms numbered as in the SMILES, hydrogens last, ±0.004 eV)

conformer	shape	ΔE (eV)
1	C1-S2-C5-O6 56°; S2-C5-O6-H29 75°; S2-C5-S7-C8 -60°; C5-S7-C8-C9 -56°; C12-C13-C14-O15 -4°	0.000
2	C1-S2-C5-O6 64°; S2-C5-O6-H29 166°; S2-C5-S7-C8 -63°; C5-S7-C8-C9 -141°; C12-C13-C14-O15 16°; hydrogen bond N16-H···O3 2.23 Å; hydrogen bond N19-H···O15 2.16 Å	0.053
3	C1-S2-C5-O6 77°; S2-C5-O6-H29 45°; S2-C5-S7-C8 84°; C5-S7-C8-C9 -154°; C12-C13-C14-O15 117°; hydrogen bond O6-H···O4 2.19 Å	0.188
4	C1-S2-C5-O6 -173°; S2-C5-O6-H29 59°; S2-C5-S7-C8 152°; C5-S7-C8-C9 -170°; C12-C13-C14-O15 40°; hydrogen bond N19-H···O15 2.17 Å	0.216
5	C1-S2-C5-O6 60°; S2-C5-O6-H29 63°; S2-C5-S7-C8 69°; C5-S7-C8-C9 -176°; C12-C13-C14-O15 -99°; hydrogen bond N16-H···O3 2.07 Å	0.220